## Conformers, computed (isolated molecules, atoms numbered as in the SMILES, hydrogens last, machine-learned potential, ±0.4 kJ/mol)

### CC[C@@H]1CNC[C@@H]1N(N)[C@H](C)CS

| conformer | shape | relative energy (kJ/mol) |
| --- | --- | --- |
| 1 | C1-C2-C3-C4 -174°; C6-C7-N8-N9 -42°; C7-N8-N9-H26 -98°; C7-N8-C10-C11 -72°; N8-C10-C12-S13 -49°; hydrogen bond N9-H···N5 2.15 Å | 0.00 |
| 2 | C1-C2-C3-C4 -79°; C6-C7-N8-N9 58°; C7-N8-N9-H26 88°; C7-N8-C10-C11 -62°; N8-C10-C12-S13 -56° | 1.69 |
| 3 | C1-C2-C3-C4 -76°; C6-C7-N8-N9 176°; C7-N8-N9-H26 -34°; C7-N8-C10-C11 -168°; N8-C10-C12-S13 -169° | 8.94 |
| 4 | C1-C2-C3-C4 -67°; C6-C7-N8-N9 -55°; C7-N8-N9-H26 91°; C7-N8-C10-C11 180°; N8-C10-C12-S13 49° | 12.92 |
| 5 | C1-C2-C3-C4 -74°; C6-C7-N8-N9 -174°; C7-N8-N9-H26 146°; C7-N8-C10-C11 179°; N8-C10-C12-S13 65° | 12.93 |

### CC[C@@H]1CNC[C@H]1N(N)[C@@H](C)CS

| conformer | shape | relative energy (kJ/mol) |
| --- | --- | --- |
| 1 | C1-C2-C3-C4 -73°; C6-C7-N8-N9 -57°; C7-N8-N9-H26 79°; C7-N8-C10-C11 70°; N8-C10-C12-S13 168° | 0.00 |
| 2 | C1-C2-C3-C4 69°; C6-C7-N8-N9 56°; C7-N8-N9-H26 81°; C7-N8-C10-C11 81°; N8-C10-C12-S13 63° | 3.67 |
| 3 | C1-C2-C3-C4 -65°; C6-C7-N8-N9 46°; C7-N8-N9-H26 84°; C7-N8-C10-C11 78°; N8-C10-C12-S13 63° | 4.15 |
| 4 | C1-C2-C3-C4 -68°; C6-C7-N8-N9 48°; C7-N8-N9-H26 -38°; C7-N8-C10-C11 71°; N8-C10-C12-S13 167° | 6.54 |
| 5 | C1-C2-C3-C4 55°; C6-C7-N8-N9 -59°; C7-N8-N9-H26 -36°; C7-N8-C10-C11 68°; N8-C10-C12-S13 167° | 8.28 |

### CC[C@@H]1CNC[C@@]2(C(C)=O)CC[C@]2(SC)C1

| conformer | shape | relative energy (kJ/mol) |
| --- | --- | --- |
| 1 | C1-C2-C3-C4 -75°; C6-C7-C8-C9 38°; C12-C13-S14-C15 -76° | 0.00 |
| 2 | C1-C2-C3-C4 57°; C6-C7-C8-C9 40°; C12-C13-S14-C15 -75° | 0.03 |
| 3 | C1-C2-C3-C4 -174°; C6-C7-C8-C9 36°; C12-C13-S14-C15 35° | 9.28 |

### CC[C@@H]1CNC[C@]2(C(C)=O)CC[C@@]2(SC)C1

| conformer | shape | relative energy (kJ/mol) |
| --- | --- | --- |
| 1 | C1-C2-C3-C4 -73°; C6-C7-C8-C9 -43°; C12-C13-S14-C15 67° | 0.00 |
| 2 | C1-C2-C3-C4 -175°; C6-C7-C8-C9 -43°; C12-C13-S14-C15 -41° | 10.30 |
| 3 | C1-C2-C3-C4 -72°; C6-C7-C8-C9 -42°; C12-C13-S14-C15 -41° | 11.32 |
| 4 | C1-C2-C3-C4 -175°; C6-C7-C8-C9 -46°; C12-C13-S14-C15 -42° | 18.02 |
| 5 | C1-C2-C3-C4 -172°; C6-C7-C8-C9 -38°; C12-C13-S14-C15 64° | 25.10 |